## Computed bond lengths and angles of C1CC[C@@H]2CCCNCC[C@@H]2CC1 (isolated molecules, atoms numbered as in the SMILES, hydrogens last)

bond	length (Å)
C1-C2	1.528
C2-C3	1.530
C3-C4	1.534
C4-C5	1.540
C5-C6	1.526
C6-C7	1.526
C7-N8	1.461
N8-C9	1.465
C9-C10	1.530
C10-C11	1.534
C11-C12	1.537
C12-C13	1.529
C13-C1	1.525
C11-C4	1.543
C1-H14	1.094
C1-H15	1.092
C2-H16	1.094
C2-H17	1.091
C3-H18	1.093
C3-H19	1.094
C4-H20	1.094
C5-H21	1.092
C5-H22	1.089
C6-H23	1.092
C6-H24	1.094
C7-H25	1.097
C7-H26	1.091
N8-H27	1.008
C9-H28	1.091
C9-H29	1.101
C10-H30	1.093
C10-H31	1.092
C11-H32	1.096
C12-H33	1.092
C12-H34	1.094
C13-H35	1.095
C13-H36	1.092

angle	value (degrees)
C2-C1-C13	115.7
C1-C2-C3	112.6
C2-C3-C4	116.4
C3-C4-C5	109.7
C3-C4-C11	113.2
C5-C4-C11	113.8
C4-C5-C6	113.9
C5-C6-C7	114.6
C6-C7-N8	113.3
C7-N8-C9	116.3
N8-C9-C10	115.5
C9-C10-C11	117.8
C10-C11-C12	109.5
C10-C11-C4	114.5